## Calculated proton affinities (isolated molecules, 298.15 K, ±0.02 eV)

### CC(=O)c1cnc(C(=O)O)nc1

ion formed	atom	proton affinity (eV)
CC(=O)c1cnc(C(=O)O)[nH+]c1	N	9.153
CC(=O)c1cnc(C(O)=[OH+])nc1	O	8.729
CC(=[OH+])c1cnc(C(=O)O)nc1	O	8.134
CC(=O)c1cnc(C(=O)[OH2+])nc1	O	7.717

### CC(C)(C)COC(=O)C(O)C(C)(C)C

ion formed	atom	proton affinity (eV)
CC(C)(C)COC(=[OH+])C(O)C(C)(C)C	O	9.035
CC(C)(C)C[OH+]C(=O)C(O)C(C)(C)C	O	8.320

### CC1CC(F)OC1=O

ion formed	atom	proton affinity (eV)
CC1CC(F)OC1=[OH+]	O	8.402

### COC(=O)CC(C)CCN

ion formed	atom	proton affinity (eV)
COC(=O)CC(C)CC[NH3+]	N	10.214

### C=CC(C#CC)OC=N

ion formed	atom	proton affinity (eV)
C=CC(C#CC)OC=[NH2+]	N	9.799
C=CC(C#CC)[OH+]C=N	O	8.167

### C=C=CCN

ion formed	atom	proton affinity (eV)
C=C=CC[NH3+]	N	9.472

### O=[N+]([O-])C1CN(Br)CCO1

ion formed	atom	proton affinity (eV)
O=[N+]([O-])C1C[NH+](Br)CCO1	N	9.048
O=[N+]([O-])C1CN(Br)CC[OH+]1	O	7.869